## Electron affinities of radicals (calculated, gas phase, 298.15 K, ±0.02 eV)

| radical | anion | electron affinity (eV) |
| --- | --- | --- |
| CCc1cnccc1C([NH])=O | CCc1cnccc1C([NH-])=O | 3.335 |